Proton affinities, calculated (gas phase, 298.15 K, from a machine-learned potential, ±2 kJ/mol)

ONC1CCC(O)NC1

| ion formed | atom | proton affinity (kJ/mol) |
| --- | --- | --- |
| ONC1CCC(O)[NH2+]C1 | N | 954 |
| O[NH2+]C1CCC(O)NC1 | N | 932 |

COc1ccc(OC)o1

| ion formed | atom | proton affinity (kJ/mol) |
| --- | --- | --- |
| COc1ccc([OH+]C)o1 | O | 766 |

CC(C)(C)c1nc(O)c[nH]1

| ion formed | atom | proton affinity (kJ/mol) |
| --- | --- | --- |
| CC(C)(C)c1[nH]cc(O)[nH+]1 | N | 964 |
| CC(C)(C)c1nc([OH2+])c[nH]1 | O | 765 |

O=CC(C(=O)CO)C(=O)c1nnnn1C#CC1CSCS1

| ion formed | atom | proton affinity (kJ/mol) |
| --- | --- | --- |
| O=CC(C(=O)CO)C(=O)c1[nH+]nnn1C#CC1CSCS1 | N | 874 |
| O=CC(C(=O)CO)C(=O)c1n[nH+]nn1C#CC1CSCS1 | N | 848 |
| O=C(CO)C(C=[OH+])C(=O)c1nnnn1C#CC1CSCS1 | O | 835 |
| O=CC(C(=O)c1nnnn1C#CC1CSCS1)C(=[OH+])CO | O | 814 |
| O=CC(C(=O)CO)C(=[OH+])c1nnnn1C#CC1CSCS1 | O | 812 |
| O=CC(C(=O)CO)C(=O)c1nnnn1C#CC1C[SH+]CS1 | S | 808 |
| O=CC(C(=O)CO)C(=O)c1nn[nH+]n1C#CC1CSCS1 | N | 796 |
| O=CC(C(=O)CO)C(=O)c1nnnn1C#CC1CSC[SH+]1 | S | 783 |

Nc1cc(-c2ccccc2)n[nH]1

| ion formed | atom | proton affinity (kJ/mol) |
| --- | --- | --- |
| Nc1cc(-c2ccccc2)[nH+][nH]1 | N | 955 |
| [NH3+]c1cc(-c2ccccc2)n[nH]1 | N | 832 |

C#CC1CCCC(N(C)C)N1

| ion formed | atom | proton affinity (kJ/mol) |
| --- | --- | --- |
| C#CC1CCCC([NH+](C)C)N1 | N | 968 |
| C#CC1CCCC(N(C)C)[NH2+]1 | N | 962 |

CSCC=CC(C)=O

| ion formed | atom | proton affinity (kJ/mol) |
| --- | --- | --- |
| CSCC=CC(C)=[OH+] | O | 874 |
| C[SH+]CC=CC(C)=O | S | 868 |

Cc1ccc(CC(=N)OCCF)cc1

| ion formed | atom | proton affinity (kJ/mol) |
| --- | --- | --- |
| Cc1ccc(CC(=[NH2+])OCCF)cc1 | N | 965 |
| Cc1ccc(CC(=N)[OH+]CCF)cc1 | O | 806 |

COCC(=O)c1cccc(C(N)=O)c1

| ion formed | atom | proton affinity (kJ/mol) |
| --- | --- | --- |
| COCC(=[OH+])c1cccc(C(N)=O)c1 | O | 888 |
| COCC(=O)c1cccc(C(N)=[OH+])c1 | O | 886 |

COc1ccc(C(=N)CNC(C)=O)cc1

| ion formed | atom | proton affinity (kJ/mol) |
| --- | --- | --- |
| COc1ccc(C(=[NH2+])CNC(C)=O)cc1 | N | 994 |
| C[OH+]c1ccc(C(=N)CNC(C)=O)cc1 | O | 784 |

CC(CC(C)(C)C)C(=O)N=[N+]=[N-]

| ion formed | atom | proton affinity (kJ/mol) |
| --- | --- | --- |
| CC(CC(C)(C)C)C(=[OH+])N=[N+]=[N-] | O | 836 |